Calculated enthalpies of homolysis (isolated molecules, 298.15 K, machine-learned potential, ±1.9 kJ/mol):

Nc1ncc[nH]1:

{"bond": "C-H", "radicals_formed": "Nc1nc[c][nH]1 + hydrogen atom ([H])", "enthalpy_of_homolysis_kj_per_mol": 503}
{"bond": "C-H", "radicals_formed": "Nc1n[c]c[nH]1 + hydrogen atom ([H])", "enthalpy_of_homolysis_kj_per_mol": 493}
{"bond": "C-N", "radicals_formed": "amino radical ([NH2]) + [c]1ncc[nH]1", "enthalpy_of_homolysis_kj_per_mol": 460}
{"bond": "N-H", "radicals_formed": "[NH]c1ncc[nH]1 + hydrogen atom ([H])", "enthalpy_of_homolysis_kj_per_mol": 351}
{"bond": "N-H", "radicals_formed": "NC1=NC=C[N]1 + hydrogen atom ([H])", "enthalpy_of_homolysis_kj_per_mol": 336}

O=C(O)c1c[nH]cn1:

{"bond": "C-H", "radicals_formed": "O=C(O)c1[c][nH]cn1 + hydrogen atom ([H])", "enthalpy_of_homolysis_kj_per_mol": 513}
{"bond": "C-H", "radicals_formed": "O=C(O)c1c[nH][c]n1 + hydrogen atom ([H])", "enthalpy_of_homolysis_kj_per_mol": 494}
{"bond": "C-C", "radicals_formed": "O=[C]O + [c]1c[nH]cn1", "enthalpy_of_homolysis_kj_per_mol": 473}
{"bond": "O-H", "radicals_formed": "[O]C(=O)c1c[nH]cn1 + hydrogen atom ([H])", "enthalpy_of_homolysis_kj_per_mol": 466}
{"bond": "C-O", "radicals_formed": "O=[C]c1c[nH]cn1 + hydroxyl radical ([OH])", "enthalpy_of_homolysis_kj_per_mol": 465}
{"bond": "N-H", "radicals_formed": "O=C(O)C1=C[N]C=N1 + hydrogen atom ([H])", "enthalpy_of_homolysis_kj_per_mol": 418}

O=C(O)c1ncc[nH]1:

{"bond": "C-H", "radicals_formed": "O=C(O)c1nc[c][nH]1 + hydrogen atom ([H])", "enthalpy_of_homolysis_kj_per_mol": 507}
{"bond": "C-H", "radicals_formed": "O=C(O)c1n[c]c[nH]1 + hydrogen atom ([H])", "enthalpy_of_homolysis_kj_per_mol": 496}
{"bond": "O-H", "radicals_formed": "[O]C(=O)c1ncc[nH]1 + hydrogen atom ([H])", "enthalpy_of_homolysis_kj_per_mol": 476}
{"bond": "C-C", "radicals_formed": "O=[C]O + [c]1ncc[nH]1", "enthalpy_of_homolysis_kj_per_mol": 474}
{"bond": "C-O", "radicals_formed": "O=[C]c1ncc[nH]1 + hydroxyl radical ([OH])", "enthalpy_of_homolysis_kj_per_mol": 470}
{"bond": "N-H", "radicals_formed": "O=C(O)C1=NC=C[N]1 + hydrogen atom ([H])", "enthalpy_of_homolysis_kj_per_mol": 433}

O=Cc1c[nH]c(F)n1:

{"bond": "C-F", "radicals_formed": "O=Cc1c[nH][c]n1 + fluorine atom ([F])", "enthalpy_of_homolysis_kj_per_mol": 540}
{"bond": "C-H", "radicals_formed": "O=Cc1[c][nH]c(F)n1 + hydrogen atom ([H])", "enthalpy_of_homolysis_kj_per_mol": 511}
{"bond": "C-C", "radicals_formed": "formyl radical ([CH]=O) + Fc1n[c]c[nH]1", "enthalpy_of_homolysis_kj_per_mol": 441}
{"bond": "C-H", "radicals_formed": "O=[C]c1c[nH]c(F)n1 + hydrogen atom ([H])", "enthalpy_of_homolysis_kj_per_mol": 386}
{"bond": "N-H", "radicals_formed": "O=CC1=C[N]C(F)=N1 + hydrogen atom ([H])", "enthalpy_of_homolysis_kj_per_mol": 386}

O=Cc1c[nH]c(O)n1:

{"bond": "C-H", "radicals_formed": "O=Cc1[c][nH]c(O)n1 + hydrogen atom ([H])", "enthalpy_of_homolysis_kj_per_mol": 511}
{"bond": "C-O", "radicals_formed": "O=Cc1c[nH][c]n1 + hydroxyl radical ([OH])", "enthalpy_of_homolysis_kj_per_mol": 501}
{"bond": "C-C", "radicals_formed": "formyl radical ([CH]=O) + Oc1n[c]c[nH]1", "enthalpy_of_homolysis_kj_per_mol": 443}
{"bond": "C-H", "radicals_formed": "O=[C]c1c[nH]c(O)n1 + hydrogen atom ([H])", "enthalpy_of_homolysis_kj_per_mol": 383}
{"bond": "N-H", "radicals_formed": "O=CC1=C[N]C(O)=N1 + hydrogen atom ([H])", "enthalpy_of_homolysis_kj_per_mol": 374}
{"bond": "O-H", "radicals_formed": "[O]c1nc(C=O)c[nH]1 + hydrogen atom ([H])", "enthalpy_of_homolysis_kj_per_mol": 336}

O=Cc1c[nH]c(S)n1:

{"bond": "C-H", "radicals_formed": "O=Cc1[c][nH]c(S)n1 + hydrogen atom ([H])", "enthalpy_of_homolysis_kj_per_mol": 510}
{"bond": "C-C", "radicals_formed": "formyl radical ([CH]=O) + Sc1n[c]c[nH]1", "enthalpy_of_homolysis_kj_per_mol": 441}
{"bond": "C-H", "radicals_formed": "O=[C]c1c[nH]c(S)n1 + hydrogen atom ([H])", "enthalpy_of_homolysis_kj_per_mol": 385}
{"bond": "C-S", "radicals_formed": "O=Cc1c[nH][c]n1 + sulfanyl radical ([SH])", "enthalpy_of_homolysis_kj_per_mol": 384}
{"bond": "N-H", "radicals_formed": "O=CC1=C[N]C(S)=N1 + hydrogen atom ([H])", "enthalpy_of_homolysis_kj_per_mol": 372}
{"bond": "S-H", "radicals_formed": "O=Cc1c[nH]c([S])n1 + hydrogen atom ([H])", "enthalpy_of_homolysis_kj_per_mol": 323}

O=Cc1nc(O)c[nH]1:

{"bond": "C-H", "radicals_formed": "O=Cc1nc(O)[c][nH]1 + hydrogen atom ([H])", "enthalpy_of_homolysis_kj_per_mol": 511}
{"bond": "C-O", "radicals_formed": "O=Cc1n[c]c[nH]1 + hydroxyl radical ([OH])", "enthalpy_of_homolysis_kj_per_mol": 492}
{"bond": "C-C", "radicals_formed": "formyl radical ([CH]=O) + Oc1c[nH][c]n1", "enthalpy_of_homolysis_kj_per_mol": 447}
{"bond": "C-H", "radicals_formed": "O=[C]c1nc(O)c[nH]1 + hydrogen atom ([H])", "enthalpy_of_homolysis_kj_per_mol": 394}
{"bond": "N-H", "radicals_formed": "O=CC1=NC(O)=C[N]1 + hydrogen atom ([H])", "enthalpy_of_homolysis_kj_per_mol": 385}
{"bond": "O-H", "radicals_formed": "[O]c1c[nH]c(C=O)n1 + hydrogen atom ([H])", "enthalpy_of_homolysis_kj_per_mol": 358}

O=Cc1nc(S)c[nH]1:

{"bond": "C-H", "radicals_formed": "O=Cc1nc(S)[c][nH]1 + hydrogen atom ([H])", "enthalpy_of_homolysis_kj_per_mol": 507}
{"bond": "C-C", "radicals_formed": "formyl radical ([CH]=O) + Sc1c[nH][c]n1", "enthalpy_of_homolysis_kj_per_mol": 441}
{"bond": "C-H", "radicals_formed": "O=[C]c1nc(S)c[nH]1 + hydrogen atom ([H])", "enthalpy_of_homolysis_kj_per_mol": 395}
{"bond": "N-H", "radicals_formed": "O=CC1=NC(S)=C[N]1 + hydrogen atom ([H])", "enthalpy_of_homolysis_kj_per_mol": 391}
{"bond": "C-S", "radicals_formed": "O=Cc1n[c]c[nH]1 + sulfanyl radical ([SH])", "enthalpy_of_homolysis_kj_per_mol": 385}
{"bond": "S-H", "radicals_formed": "O=Cc1nc([S])c[nH]1 + hydrogen atom ([H])", "enthalpy_of_homolysis_kj_per_mol": 331}